**Computed enthalpies of isomers (isolated molecules, 298.15 K, machine-learned potential, ±0.3 kcal/mol)**

C12H12OS

isomer: ΔH relative to the lowest isomer listed (kcal/mol)
- C(/C=C\[C@H]1CO1)=C/C=C/c1cccs1: 1.7
- C(=C/C=C\[C@H]1CO1)/C=C\c1cccs1: 4.7
- C(/C=C\c1cccs1)=C/C=C/[C@H]1CO1: 3.1
- C(=C/C=C/[C@H]1CO1)/C=C/c1cccs1: 0.0

C5H8F2OS

- CCOC(=S)CC(F)F: 0.0
- C[S@](=O)C/C=C/C(F)F: 24.4